## Tautomers, computed (isolated molecules, 298.15 K, ±0.5 kcal/mol)

| tautomer A | tautomer B | ΔH (A to B) (kcal/mol) | ΔG (A to B) (kcal/mol) |
| --- | --- | --- | --- |
| CC(=O)CC(=O)c1cccc(C(=O)O)c1 | C=C(O)C=C(O)c1cccc(C(=O)O)c1 | 14.8 | 15.5 |
| CC(=O)CC(=O)c1cccc(C(=O)O)c1 | CC(=O)C=C(O)c1cccc(C(=O)O)c1 | -3.6 | -3.3 |
| CC(=O)CC(=O)c1cccc(C(=O)O)c1 | C=C(O)CC(=O)c1cccc(C(=O)O)c1 | 10.8 | 11.4 |
| CC(=O)CC(=O)c1cccc(C(=O)O)c1 | CC(O)=CC(=O)c1cccc(C(=O)O)c1 | -4.0 | -3.3 |
| NCC1CCC(C(N)=O)C1 | N=C(O)C1CCC(CN)C1 | 12.0 | 12.1 |
| NCC1CCC(C(N)=O)C1 | NCC1CCC(=C(N)O)C1 | 23.6 | 22.0 |
| CON1CC(C)CC1=O | CON1CC(C)C=C1O | 20.1 | 20.2 |
| COC(=O)c1ccc(C)s1 | C=C1C=CC(C(=O)OC)S1 | 20.7 | 21.2 |
| CC(C)(C)C1CC(=O)N(Cl)C1 | CC(C)(C)C1C=C(O)N(Cl)C1 | 20.8 | 20.9 |
| c1nc2c([nH]1)CCNC2 | c1nc2c([nH]1)CNCC2 | 0.4 | 0.3 |